**Isomers (computed, gas phase, 298.15 K)**

C11H9NO2 (±0.6 kcal/mol):

isomer: ΔH relative to the lowest isomer listed (kcal/mol)
COC(=O)c1ccc2ccncc2c1: 0.0
O=Cc1ccc2ccc(CO)nc2c1: 8.5
CC(=O)c1coc(-c2ccccc2)n1: 11.5
N#Cc1ccc(CC(=O)/C=C\O)cc1: 18.0
C#Cc1cccc(/C=C/C[N+](=O)[O-])c1: 118.0

C7H13NO (±0.19 kcal/mol):

CO/C=C/C=N/C(C)C: 0.0
CO/C=C\C=N\C(C)C: 2.5
CO/C=C/C=N\C(C)C: 3.4
CO/C=C\C=N/C(C)C: 6.1

C8H6N6O4 (±0.3 kcal/mol):

CO/N=C/[C@@H](O)c1noc(C#Cc2nnno2)n1: 0.0
CO/N=C\[C@@H](O)c1noc(C#Cc2nnno2)n1: 1.2

C9H16O3S (±0.6 kcal/mol):

CC[C@@H]1CCC(=O)[C@H](S(C)(=O)=O)C1: 0.0
CS(=O)(=O)[C@@H]1CC[C@H]2OCCC[C@@H]12: 3.3
C[C@@]12C[C@@H]1CC[C@]2(CO)S(C)(=O)=O: 19.2